**Tautomeric equilibria (calculated, isolated molecules, 298.15 K, ±3 kJ/mol)**

tautomer A: tautomer B, ΔH (A to B) (kJ/mol), ΔG (A to B) (kJ/mol), B at equilibrium (%)
Fc1ccc(C=C(S)OCc2cccs2)cc1: Fc1ccc(CC(=S)OCc2cccs2)cc1, -54.9, -52.2, >99